Proton affinities (calculated, gas phase, 298.15 K, from a machine-learned potential, ±0.6 kcal/mol):

CC(=O)OC1CC([N+](=O)[O-])C(=O)O1

{"ion_formed": "CC(=O)OC1CC([N+](=O)[O-])C(=[OH+])O1", "atom": "O", "proton_affinity_kcal_per_mol": 194.7}
{"ion_formed": "CC(=[OH+])OC1CC([N+](=O)[O-])C(=O)O1", "atom": "O", "proton_affinity_kcal_per_mol": 191.9}
{"ion_formed": "CC(=O)[OH+]C1CC([N+](=O)[O-])C(=O)O1", "atom": "O", "proton_affinity_kcal_per_mol": 181.8}

CSCC=CC(=O)CCl

{"ion_formed": "CSCC=CC(=[OH+])CCl", "atom": "O", "proton_affinity_kcal_per_mol": 205.3}
{"ion_formed": "C[SH+]CC=CC(=O)CCl", "atom": "S", "proton_affinity_kcal_per_mol": 204.4}

CSC1COCCC1O

{"ion_formed": "C[SH+]C1COCCC1O", "atom": "S", "proton_affinity_kcal_per_mol": 205.5}
{"ion_formed": "CSC1C[OH+]CCC1O", "atom": "O", "proton_affinity_kcal_per_mol": 197.6}
{"ion_formed": "CSC1COCCC1[OH2+]", "atom": "O", "proton_affinity_kcal_per_mol": 196.1}

O=[N+]([O-])c1c(Oc2ccccc2)ccc2cncnc12

{"ion_formed": "O=[N+]([O-])c1c(Oc2ccccc2)ccc2cnc[nH+]c12", "atom": "N", "proton_affinity_kcal_per_mol": 222.6}
{"ion_formed": "O=[N+]([O-])c1c(Oc2ccccc2)ccc2c[nH+]cnc12", "atom": "N", "proton_affinity_kcal_per_mol": 218.6}

O=CCCc1cccc(Cc2ccccc2)c1

{"ion_formed": "[OH+]=CCCc1cccc(Cc2ccccc2)c1", "atom": "O", "proton_affinity_kcal_per_mol": 205.5}

O=C[SiH2]OCc1ccc([N+](=O)[O-])cc1

{"ion_formed": "O=[N+]([O-])c1ccc(CO[SiH2]C=[OH+])cc1", "atom": "O", "proton_affinity_kcal_per_mol": 192.3}
{"ion_formed": "O=C[SiH2][OH+]Cc1ccc([N+](=O)[O-])cc1", "atom": "O", "proton_affinity_kcal_per_mol": 189.4}

CC(C)C(C)CCN(C)C

{"ion_formed": "CC(C)C(C)CC[NH+](C)C", "atom": "N", "proton_affinity_kcal_per_mol": 232.6}

CCc1cc(C#N)on1

{"ion_formed": "CCc1cc(C#N)o[nH+]1", "atom": "N", "proton_affinity_kcal_per_mol": 196.6}
{"ion_formed": "CCc1cc(C#[NH+])on1", "atom": "N", "proton_affinity_kcal_per_mol": 181.9}

CCOc1cccc(N(C#N)S(=O)(=O)c2ncncc2OCC)c1

{"ion_formed": "CCOc1cccc(N(C#N)S(=O)(=O)c2[nH+]cncc2OCC)c1", "atom": "N", "proton_affinity_kcal_per_mol": 214.5}
{"ion_formed": "CCOc1cccc(N(C#N)S(=O)(=O)c2nc[nH+]cc2OCC)c1", "atom": "N", "proton_affinity_kcal_per_mol": 209.6}
{"ion_formed": "CCOc1cccc(N(C#[NH+])S(=O)(=O)c2ncncc2OCC)c1", "atom": "N", "proton_affinity_kcal_per_mol": 204.7}
{"ion_formed": "CCOc1cccc(N(C#N)S(=O)(=[OH+])c2ncncc2OCC)c1", "atom": "O", "proton_affinity_kcal_per_mol": 196.7}
{"ion_formed": "CCOc1cccc(N(C#N)S(=O)(=O)c2ncncc2[OH+]CC)c1", "atom": "O", "proton_affinity_kcal_per_mol": 192.7}

N#Cc1ccc(C=O)[nH]1

{"ion_formed": "N#Cc1ccc(C=[OH+])[nH]1", "atom": "O", "proton_affinity_kcal_per_mol": 196.7}
{"ion_formed": "[NH+]#Cc1ccc(C=O)[nH]1", "atom": "N", "proton_affinity_kcal_per_mol": 189.4}

C#CC1(Cl)C(NS(=O)(=O)c2ccccn2)C1[N+](=O)[O-]

{"ion_formed": "C#CC1(Cl)C(NS(=O)(=O)c2cccc[nH+]2)C1[N+](=O)[O-]", "atom": "N", "proton_affinity_kcal_per_mol": 216.0}
{"ion_formed": "C#CC1(Cl)C(NS(=O)(=[OH+])c2ccccn2)C1[N+](=O)[O-]", "atom": "O", "proton_affinity_kcal_per_mol": 199.2}